Geometry and vibrations (computed, isolated molecules, Å, at the energy minimum):

COC(=O)c1noc(/C=N\[C@]2(C(=O)c3ccon3)NC[C@H]2CO)n1, C13H13N5O6:

Frequencies (harmonic, cm-1): 19, 24, 43, 50, 60, 69, 82, 105, 120, 127, 141, 152, 160, 163, 190, 214, 233, 269, 277, 309, 324, 342, 373, 392, 411, 426, 440, 471, 514, 526, 565, 602, 615, 651, 654, 709, 730, 780, 791, 808, 814, 832, 856, 880, 892, 902, 916, 923, 931, 951, 954, 990, 1008, 1017, 1029, 1048, 1066, 1075, 1079, 1096, 1114, 1141, 1146, 1158, 1186, 1209, 1215, 1239, 1240, 1268, 1272, 1314, 1317, 1340, 1392, 1417, 1419, 1440, 1441, 1458, 1474, 1481, 1499, 1500, 1506, 1519, 1535, 1589, 1617, 1698, 1735, 1791, 3045, 3052, 3073, 3104, 3108, 3125, 3136, 3159, 3196, 3277, 3302, 3548, 3786
Zero-point energy: 171.2 kcal/mol
Entropy at 298.15 K (vibrations below 60 cm^-1 counted as 60): 646.4 J/(mol K)
Rotational constants (GHz): 0.362, 0.169, 0.153

37
COC(=O)c1noc(/C=N\[C@]2(C(=O)c3ccon3)NC[C@H]2CO)n1
C 0.02 -1.91 0.71
C 0.10 -0.92 -1.75
H -1.58 -2.42 3.11
O 0.61 -1.53 1.69
O -1.02 1.20 -2.15
H 3.87 -1.25 0.11
C 1.61 2.17 0.76
N 1.36 1.00 0.11
H 0.50 6.15 2.12
H -1.09 0.22 -0.34
N 0.21 -3.05 -1.52
C 0.68 3.32 0.65
N 2.10 -1.98 -0.53
H -2.01 -0.50 -1.66
H -4.17 -3.10 2.38
C 0.67 -1.93 -0.69
H -0.62 1.87 -1.59
C -2.02 -2.53 2.14
H -0.91 5.16 1.62
H 0.90 -0.29 -2.13
O 3.27 0.95 1.19
C -3.29 -2.86 1.81
N -2.23 -2.55 -0.12
O -0.24 3.32 -0.14
C -1.40 -2.35 0.88
C 0.12 5.44 1.39
C -1.08 0.00 -1.41
N 2.73 2.20 1.43
C -0.18 -2.16 -2.63
H 0.16 5.86 0.39
O 0.98 4.30 1.48
C 2.40 0.29 0.41
H 0.45 -2.23 -3.51
H 0.98 -3.67 -1.72
H -1.23 -2.28 -2.91
O -3.44 -2.87 0.47
C 2.81 -1.05 -0.02

c1ccc(OC2CCCCCCC2)cc1, C14H20O:

Frequencies (harmonic, cm-1): 38, 58, 70, 126, 188, 194, 221, 240, 265, 291, 339, 366, 382, 419, 422, 481, 515, 517, 573, 595, 626, 704, 731, 764, 783, 798, 822, 833, 844, 864, 888, 898, 966, 977, 978, 988, 995, 1009, 1018, 1043, 1047, 1085, 1105, 1114, 1123, 1142, 1154, 1166, 1170, 1193, 1211, 1256, 1266, 1277, 1288, 1310, 1324, 1330, 1344, 1355, 1362, 1371, 1394, 1395, 1402, 1409, 1412, 1421, 1485, 1490, 1490, 1493, 1498, 1500, 1511, 1526, 1532, 1634, 1652, 3016, 3018, 3021, 3030, 3030, 3036, 3044, 3055, 3056, 3062, 3072, 3078, 3084, 3086, 3106, 3182, 3189, 3202, 3210, 3225
Zero-point energy: 197.1 kcal/mol
Entropy at 298.15 K (vibrations below 60 cm^-1 counted as 60): 477.0 J/(mol K)
Rotational constants (GHz): 1.454, 0.309, 0.270

35
c1ccc(OC2CCCCCCC2)cc1
H -1.82 0.64 0.68
H 0.80 0.11 -0.69
C 0.05 1.35 1.52
C 1.37 -2.04 0.68
C -0.79 0.30 0.78
H 0.93 0.84 1.94
C 0.02 -3.73 -0.38
H 1.16 2.18 -0.12
H 2.43 -5.15 1.54
C -0.27 -0.10 -0.60
H -2.06 0.29 -1.67
C 0.55 2.54 0.71
H -0.52 1.71 2.38
C -1.50 2.93 -0.84
C -1.01 0.55 -1.77
H -2.02 3.77 -1.30
H -2.28 2.35 -0.33
C 2.12 -3.05 1.28
H -1.07 3.92 1.02
H -0.83 -0.59 1.40
H 2.94 -2.77 1.93
C 1.84 -4.38 1.06
H -1.36 2.30 -2.89
H 0.54 -5.76 0.05
H -0.65 0.06 -2.67
C 0.31 -2.39 -0.16
H 1.61 -1.01 0.87
H 0.01 4.33 -0.29
C -0.88 2.06 -1.94
H 0.18 2.33 -2.08
C 0.77 -4.72 0.23
C -0.51 3.49 0.18
O -0.48 -1.50 -0.82
H 1.23 3.11 1.34
H -0.81 -3.98 -1.03

N#CC[P@H]CCCO, C5H10NOP:

Frequencies (harmonic, cm-1): 63, 90, 107, 150, 193, 220, 270, 314, 366, 447, 488, 504, 651, 704, 719, 748, 860, 906, 925, 946, 969, 1033, 1091, 1111, 1150, 1206, 1221, 1241, 1291, 1315, 1387, 1388, 1434, 1452, 1476, 1495, 1519, 2285, 2400, 3017, 3041, 3046, 3070, 3076, 3088, 3103, 3123, 3782
Zero-point energy: 92.2 kcal/mol
Entropy at 298.15 K (vibrations below 60 cm^-1 counted as 60): 403.8 J/(mol K)
Rotational constants (GHz): 2.227, 1.257, 0.888

18
N#CC[P@H]CCCO
P -1.93 1.05 0.02
H -0.58 -1.35 1.70
H 1.74 -0.58 2.25
H -0.46 1.04 1.93
H -0.18 -1.30 -0.01
C -0.36 0.65 0.91
C 1.50 -1.02 1.28
H -2.40 -0.28 -0.15
C 0.03 -0.83 0.95
H -0.93 2.26 -1.84
H 2.09 -0.65 -0.54
H 0.43 1.23 0.43
H -2.14 1.12 -2.41
O 2.35 -0.37 0.34
H 1.73 -2.09 1.33
C -1.30 1.24 -1.73
C -0.23 0.32 -2.11
N 0.63 -0.42 -2.33